Tautomeric equilibria (calculated, isolated molecules, 298.15 K, ±0.4 kcal/mol):

tautomer A: tautomer B, ΔH (A to B) (kcal/mol), ΔG (A to B) (kcal/mol)
OC1=CCCCC1O: O=C1CCCCC1O, -11.8, -11.8
OC1=C(O)CCCC1: O=C1CCCCC1O, -9.5, -9.1
C#CNC(O)=NF: C#CNC(=O)NF, -4.5, -4.5
C#CN=C(O)NF: C#CNC(=O)NF, -8.1, -8.5
COC(O)=CNCCN: COC(=O)CNCCN, -26.1, -25.7
C=CC=NOC(=C)O: C=CC=NOC(C)=O, -22.1, -22.3
N#CCNC(O)=CCN: N#CCNC(=O)CCN, -20.7, -21.1
N#CCN=C(O)CCN: N#CCNC(=O)CCN, -10.0, -10.6
CSCOC(O)=C(O)F: CSCOC(=O)C(O)F, -33.2, -32.9
CSCOC(O)C(=O)F: CSCOC(=O)C(O)F, -4.5, -4.3
C=CC1C=CN=CC1=S: C=Cc1ccncc1S, -31.5, -31.6
CS(=O)(=O)C=C(N)O: CS(=O)(=O)CC(=N)O, -0.3, -0.4
CS(=O)(=O)CC(N)=O: CS(=O)(=O)CC(=N)O, 12.7, 13.1
O=c1cnc(F)c[nH]1: Oc1cnc(F)cn1, -4.9, -4.8
COCSC=C(O)OC: COCSCC(=O)OC, -20.6, -20.5
COC(O)=C1C=COC1: COC(=O)C1C=COC1, -24.1, -24.0
COC(=N)C=C(O)OC: COC(=N)CC(=O)OC, -11.8, -12.8
COC(=O)C=C(N)OC: COC(=N)CC(=O)OC, -2.4, -2.8